Conformers of NS(=O)(=O)[C@@H]1CC[C@@H]2CCC[C@H]3CCCC[C@]321, calculated (gas phase, atoms numbered as in the SMILES, hydrogens last, from a machine-learned potential, ±0.004 eV)

conformer: shape | relative energy (eV)
1: H18-N1-S2-O3 -1°; N1-S2-C5-C6 -56°; C7 on C8 axial; C13 on C12 equatorial; C16 on C17 axial; C5 on C17 equatorial; C11 on C12 axial; C5 on C17 axial; C8 on C17 equatorial | 0.000
2: H18-N1-S2-O3 123°; N1-S2-C5-C6 -58° | 0.018
3: H18-N1-S2-O3 -135°; N1-S2-C5-C6 -55° | 0.062
4: H18-N1-S2-O3 -1°; N1-S2-C5-C6 60°; C7 on C8 axial; C13 on C12 equatorial; C16 on C17 axial; C5 on C17 equatorial; C11 on C12 axial; C5 on C17 axial; C8 on C17 equatorial | 0.079
5: H18-N1-S2-O3 137°; N1-S2-C5-C6 -168° | 0.081